## Calculated isomers of C14H23N3O3 (isolated molecules, 298.15 K, machine-learned potential, ±0.3 kcal/mol)

isomer: relative enthalpy (kcal/mol)
C#C[C@@]12CNCCC[C@@H]1[C@@H](OCN1CCOC1)[C@@H]2NO: 0.0
C#C[C@@]12CNCCC[C@@H]1[C@@H](OCN1CCOC1)[C@H]2NO: 0.6
C#C[C@@]12CNCCC[C@@H]1[C@H](OCN1CCOC1)[C@@H]2NO: 1.3
C#C[C@@]12CNCCC[C@H]1[C@@H](OCN1CCOC1)[C@H]2NO: 3.8